# Bond dissociation enthalpies, computed (gas phase, 298.15 K, ±2 kJ/mol)

## C=CCSC=CC(C)(C)C

bond: radicals formed; bond dissociation enthalpy (kJ/mol)
C-C: [CH]=C + [CH2]SC=CC(C)(C)C; 393.2
C-S: [CH2]C=C + CC(C)(C)C=C[S]; 220.4
C-S: C=CC[S] + [CH]=CC(C)(C)C; 361.9
C-C: [CH]=CSCC=C + C[C](C)C; 410.7
C-C: C=CCSC=C[C](C)C + [CH3]; 295.5
C-H: [CH]=CCSC=CC(C)(C)C + [H]; 466.3
C-H: C=[C]CSC=CC(C)(C)C + [H]; 451.5
C-H: C=C[CH]SC=CC(C)(C)C + [H]; 344.3
C-H: C=CCS[C]=CC(C)(C)C + [H]; 428.8
C-H: C=CCSC=[C]C(C)(C)C + [H]; 454.3
C-H: [CH2]C(C)(C)C=CSCC=C + [H]; 428.3

## C=CCSC=CC(C)=O

C-C: [CH]=C + [CH2]SC=CC(C)=O; 395.1
C-S: [CH2]C=C + CC(=O)C=C[S]; 219.8
C-S: C=CC[S] + [CH]=CC(C)=O; 369.2
C-C: [CH]=CSCC=C + C[C]=O; 408.6
C-C: C=CCSC=C[C]=O + [CH3]; 351.1
C-H: [CH]=CCSC=CC(C)=O + [H]; 467.0
C-H: C=[C]CSC=CC(C)=O + [H]; 452.0
C-H: C=C[CH]SC=CC(C)=O + [H]; 348.6
C-H: C=CCS[C]=CC(C)=O + [H]; 435.2
C-H: C=CCSC=[C]C(C)=O + [H]; 467.7
C-H: [CH2]C(=O)C=CSCC=C + [H]; 401.5

## C=CCSC=CC(C)C

C-C: [CH]=C + [CH2]SC=CC(C)C; 392.9
C-S: [CH2]C=C + CC(C)C=C[S]; 220.1
C-S: C=CC[S] + [CH]=CC(C)C; 364.2
C-C: [CH]=CSCC=C + C[CH]C; 416.8
C-C: C=CCSC=C[CH]C + [CH3]; 301.2
C-H: [CH]=CCSC=CC(C)C + [H]; 467.9
C-H: C=[C]CSC=CC(C)C + [H]; 450.3
C-H: C=C[CH]SC=CC(C)C + [H]; 344.9
C-H: C=CCS[C]=CC(C)C + [H]; 431.6
C-H: C=CCSC=[C]C(C)C + [H]; 451.5
C-H: C=CCSC=C[C](C)C + [H]; 337.3
C-H: [CH2]C(C)C=CSCC=C + [H]; 427.1

## C=CCSC=CC(F)(F)F

C-C: [CH]=C + [CH2]SC=CC(F)(F)F; 397.7
C-S: [CH2]C=C + FC(F)(F)C=C[S]; 240.6
C-S: C=CC[S] + [CH]=CC(F)(F)F; 372.4
C-C: [CH]=CSCC=C + F[C](F)F; 459.7
C-F: C=CCSC=C[C](F)F + [F]; 477.7
C-H: [CH]=CCSC=CC(F)(F)F + [H]; 466.7
C-H: C=[C]CSC=CC(F)(F)F + [H]; 452.3
C-H: C=C[CH]SC=CC(F)(F)F + [H]; 348.3
C-H: C=CCS[C]=CC(F)(F)F + [H]; 441.7
C-H: C=CCSC=[C]C(F)(F)F + [H]; 478.9

## C=CCSC=CC1CO1

C-C: [CH]=C + [CH2]SC=CC1CO1; 395.3
C-S: [CH2]C=C + [S]C=CC1CO1; 223.4
C-S: C=CC[S] + [CH]=CC1CO1; 368.9
C-C: [CH]=CSCC=C + [CH]1CO1; 452.7
C-H: [CH]=CCSC=CC1CO1 + [H]; 466.6
C-H: C=[C]CSC=CC1CO1 + [H]; 458.7
C-H: C=C[CH]SC=CC1CO1 + [H]; 347.1
C-H: C=CCS[C]=CC1CO1 + [H]; 436.3
C-H: C=CCSC=[C]C1CO1 + [H]; 461.8
C-H: C=CCSC=C[C]1CO1 + [H]; 388.2
C-H: C=CCSC=CC1[CH]O1 + [H]; 433.9

## C=CCSC=CC=O

C-C: [CH]=C + [CH2]SC=CC=O; 396.4
C-S: [CH2]C=C + O=CC=C[S]; 239.8
C-S: C=CC[S] + [CH]=CC=O; 375.2
C-C: [CH]=CSCC=C + [CH]=O; 414.4
C-H: [CH]=CCSC=CC=O + [H]; 466.5
C-H: C=[C]CSC=CC=O + [H]; 452.1
C-H: C=C[CH]SC=CC=O + [H]; 347.9
C-H: C=CCS[C]=CC=O + [H]; 440.7
C-H: C=CCSC=[C]C=O + [H]; 472.6
C-H: C=CCSC=C[C]=O + [H]; 376.8

## C=CCSC=CCC#N

C-C: [CH]=C + [CH2]SC=CCC#N; 395.4
C-S: [CH2]C=C + N#CCC=C[S]; 228.1
C-S: C=CC[S] + [CH]=CCC#N; 368.1
C-C: [CH]=CSCC=C + [CH2]C#N; 393.6
C-C: [CH2]C=CSCC=C + [C]#N; 429.3
C-H: [CH]=CCSC=CCC#N + [H]; 467.2
C-H: C=[C]CSC=CCC#N + [H]; 454.4
C-H: C=C[CH]SC=CCC#N + [H]; 351.7
C-H: C=CCS[C]=CCC#N + [H]; 431.6
C-H: C=CCSC=[C]CC#N + [H]; 460.7
C-H: C=CCSC=C[CH]C#N + [H]; 323.3

## C=CCSC=CCC(=O)O

C-C: [CH]=C + [CH2]SC=CCC(=O)O; 394.5
C-S: [CH2]C=C + O=C(O)CC=C[S]; 224.4
C-S: C=CC[S] + [CH]=CCC(=O)O; 368.0
C-C: [CH]=CSCC=C + [CH2]C(=O)O; 408.8
C-C: [CH2]C=CSCC=C + O=[C]O; 315.6
C-O: C=CCSC=CC[C]=O + [OH]; 458.1
C-H: [CH]=CCSC=CCC(=O)O + [H]; 468.4
C-H: C=[C]CSC=CCC(=O)O + [H]; 457.3
C-H: C=C[CH]SC=CCC(=O)O + [H]; 345.5
C-H: C=CCS[C]=CCC(=O)O + [H]; 437.0
C-H: C=CCSC=[C]CC(=O)O + [H]; 459.8
C-H: C=CCSC=C[CH]C(=O)O + [H]; 327.7
O-H: C=CCSC=CCC([O])=O + [H]; 459.4